Bond dissociation enthalpy by substituent, computed (isolated molecules, 298.15 K, from a machine-learned potential, ±0.6 kcal/mol)

substituent: molecule; product; bond dissociation enthalpy (kcal/mol)
- 4-methylphenyl: Cc1ccc(CC(=O)OC(C)CN(C)C)cc1; C[C](CN(C)C)OC(=O)Cc1ccc(C)cc1 + [H]; 97.4
- methylsulfonyl: CC(CN(C)C)OC(=O)CS(C)(=O)=O; C[C](CN(C)C)OC(=O)CS(C)(=O)=O + [H]; 99.3
- H: CC(=O)OC(C)CN(C)C; C[C](CN(C)C)OC(C)=O + [H]; 99.6
- dihydroxyboryl: CC(CN(C)C)OC(=O)CB(O)O; C[C](CN(C)C)OC(=O)CB(O)O + [H]; 99.7
- 4-chlorophenyl: CC(CN(C)C)OC(=O)Cc1ccc(Cl)cc1; C[C](CN(C)C)OC(=O)Cc1ccc(Cl)cc1 + [H]; 100.2